## Electron affinities of radicals (calculated, isolated molecules, 298.15 K, from a machine-learned potential, ±2 kJ/mol)

radical	anion	electron affinity (kJ/mol)
[C]#CCC(=O)OO[N+](=O)[O-]	[C-]#CCC(=O)OO[N+](=O)[O-]	340.5
[C]#CCCC(=O)OO[N+](=O)[O-]	[C-]#CCCC(=O)OO[N+](=O)[O-]	319.4
C=C[CH]C(=O)OO[N+](=O)[O-]	C=C[CH-]C(=O)OO[N+](=O)[O-]	237.0
CC#C[CH]C(=O)OO[N+](=O)[O-]	CC#C[CH-]C(=O)OO[N+](=O)[O-]	245.8
[CH2]C(=O)CC(=O)OO[N+](=O)[O-]	[CH2-]C(=O)CC(=O)OO[N+](=O)[O-]	242.4
CC(=O)[CH]CC(=O)OO[N+](=O)[O-]	CC(=O)[CH-]CC(=O)OO[N+](=O)[O-]	229.2
CC(=O)O[CH]C(=O)OO[N+](=O)[O-]	CC(=O)O[CH-]C(=O)OO[N+](=O)[O-]	253.1
[CH2]C(=O)OO[N+](=O)[O-]	[CH2-]C(=O)OO[N+](=O)[O-]	250.9